Reaction thermochemistry, calculated (isolated molecules, 298.15 K, from a machine-learned potential, ±3 kJ/mol):

reaction: type; ΔH (kJ/mol); ΔG (kJ/mol)
CC(C)(Br)CS(C)(=O)=O + chlorine, ClCl = CC(C)(Br)CS(=O)(=O)CCl + hydrogen chloride, Cl: chlorination of a saturated carbon; -95.4; -93.0
CC(C)(Br)CS(C)(=O)=O + hydrogen chloride, Cl = CC(C)(Cl)CS(C)(=O)=O + hydrogen bromide, Br: exchange of bromine for chlorine; 6.7; 6.5
CC(C)(Br)C[N+](=O)[O-] + methane, C = CC(C)Br + CC[N+](=O)[O-]: exchange of groups with methane; 12.8; 0.5
CC(C)(Br)C[N+](=O)[O-] + hydrogen chloride, Cl = CC(C)(Cl)C[N+](=O)[O-] + hydrogen bromide, Br: exchange of bromine for chlorine; 6.8; 6.5
CC(C)(Br)Cc1ccccc1 + chlorine, ClCl = CC(C)(Br)Cc1cccc(Cl)c1 + hydrogen chloride, Cl: chlorination of the aromatic ring; -123.1; -120.7
CC(C)(Br)Cc1ccccc1 + methane, C = CC(C)(C)Br + toluene, Cc1ccccc1: exchange of groups with methane; 10.6; 0.0